## Computed reaction enthalpies from bond strengths (gas phase, 298.15 K, bond dissociation enthalpies in kJ/mol, machine-learned potential, ±2 kJ/mol)

CC(=NO)c1ccc(F)cc1 + C (methane) → CC(=NO)c1ccc(C)cc1 + F (hydrogen fluoride); broken C-F in CC(=NO)c1ccc(F)cc1 530.3, C-H in C (methane) 438.0; formed C-C in CC(=NO)c1ccc(C)cc1 433.2, F-H in F (hydrogen fluoride) 570.3; ΔH 968.3 - 1003.5 = -35.2 kJ/mol